Bonds broken and formed (calculated, gas phase, 298.15 K, bond dissociation enthalpies in kcal/mol, ±0.5 kcal/mol)

C#CC(N)C(=O)NCN(C)C + water, O → C#CC(N)C(=O)O + CN(C)CN; broken C-N in C#CC(N)C(=O)NCN(C)C 99.7, O-H in water, O 118.6; formed C-O in C#CC(N)C(=O)O 108.7, N-H in CN(C)CN 100.5; ΔH 218.3 - 209.2 = 9.1 kcal/mol